Enthalpies of homolysis (calculated, isolated molecules, 298.15 K, ±0.02 eV):

C=CC(N)CC(C=C)S(C)=O:

bond: radicals formed, enthalpy of homolysis (eV)
- C-H: [CH]=CC(CC(N)C=C)S(C)=O + [H] (hydrogen atom), 4.835
- C-H: [CH]=CC(N)CC(C=C)S(C)=O + [H] (hydrogen atom), 4.820
- C-H: C=[C]C(N)CC(C=C)S(C)=O + [H] (hydrogen atom), 4.729
- C-H: C=[C]C(CC(N)C=C)S(C)=O + [H] (hydrogen atom), 4.701
- N-H: C=CC([NH])CC(C=C)S(C)=O + [H] (hydrogen atom), 4.439
- C-H: [CH2]S(=O)C(C=C)CC(N)C=C + [H] (hydrogen atom), 4.411
- C-C: C=CC(N)C[CH]S(C)=O + [CH]=C (vinyl radical), 4.338
- C-H: C=CC(N)[CH]C(C=C)S(C)=O + [H] (hydrogen atom), 4.173
- C-C: [CH]=C (vinyl radical) + C=CC(C[CH]N)S(C)=O, 4.013
- C-H: C=C[C](CC(N)C=C)S(C)=O + [H] (hydrogen atom), 3.719
- C-H: C=C[C](N)CC(C=C)S(C)=O + [H] (hydrogen atom), 3.353
- C-C: [CH2]C(N)C=C + C=C[CH]S(C)=O, 3.337
- C-N: C=C[CH]CC(C=C)S(C)=O + [NH2] (amino radical), 3.149
- C-C: C=C[CH]N + [CH2]C(C=C)S(C)=O, 2.950
- C-S: C=CC(N)CC(C=C)[S]=O + [CH3] (methyl radical), 2.410
- C-S: C=C[CH]CC(N)C=C + C[S]=O, 1.781

O=S(=O)(NCBr)c1cccc(F)c1:

- C-F: O=S(=O)(NCBr)c1c[c]ccc1 + [F] (fluorine atom), 5.469
- C-H: O=S(=O)(NCBr)c1[c]c(F)ccc1 + [H] (hydrogen atom), 5.093
- C-H: O=S(=O)(NCBr)c1cc[c]c(F)c1 + [H] (hydrogen atom), 5.017
- C-H: O=S(=O)(NCBr)c1[c]ccc(F)c1 + [H] (hydrogen atom), 4.996
- C-H: O=S(=O)(NCBr)c1c[c]cc(F)c1 + [H] (hydrogen atom), 4.927
- N-H: O=S(=O)([N]CBr)c1cccc(F)c1 + [H] (hydrogen atom), 4.571
- C-H: O=S(=O)(N[CH]Br)c1cccc(F)c1 + [H] (hydrogen atom), 4.185
- C-N: [NH]S(=O)(=O)c1cccc(F)c1 + [CH2]Br, 3.901
- C-S: O=[S](=O)NCBr + Fc1c[c]ccc1, 3.691
- N-S: O=[S](=O)c1cccc(F)c1 + [NH]CBr, 3.237
- C-Br: [CH2]NS(=O)(=O)c1cccc(F)c1 + [Br] (bromine atom), 2.886

O=Cc1ccc2nc(C(=O)O)[nH]c2c1:

- C-H: O=Cc1c[c]c2nc(C(=O)O)[nH]c2c1 + [H] (hydrogen atom), 4.998
- C-H: O=Cc1[c]c2[nH]c(C(=O)O)nc2cc1 + [H] (hydrogen atom), 4.987
- O-H: [O]C(=O)c1nc2ccc(C=O)cc2[nH]1 + [H] (hydrogen atom), 4.958
- C-H: O=Cc1[c]cc2nc(C(=O)O)[nH]c2c1 + [H] (hydrogen atom), 4.944
- C-O: O=[C]c1nc2ccc(C=O)cc2[nH]1 + [OH] (hydroxyl radical), 4.900
- C-C: O=Cc1ccc2n[c][nH]c2c1 + O=[C]O, 4.787
- N-H: O=Cc1ccc2c(c1)[N]C(C(=O)O)=N2 + [H] (hydrogen atom), 4.641
- C-C: [CH]=O (formyl radical) + O=C(O)c1nc2cc[c]cc2[nH]1, 4.317
- C-H: O=[C]c1ccc2nc(C(=O)O)[nH]c2c1 + [H] (hydrogen atom), 3.954

C=CCC1=CC1C=O:

- C-H: [CH]=CCC1=CC1C=O + [H] (hydrogen atom), 4.830
- C-H: C=CCC1=[C]C1C=O + [H] (hydrogen atom), 4.735
- C-H: C=[C]CC1=CC1C=O + [H] (hydrogen atom), 4.731
- C-H: C=CCC1=C[C]1C=O + [H] (hydrogen atom), 3.971
- C-H: C=CCC1=CC1[C]=O + [H] (hydrogen atom), 3.896
- C-C: [CH2]C=C (allyl radical) + O=CC1[C]=C1, 3.825
- C-C: C=CCC1=C[CH]1 + [CH]=O (formyl radical), 3.787
- C-C: [CH]=C (vinyl radical) + [CH2]C1=CC1C=O, 3.732
- C-H: C=C[CH]C1=CC1C=O + [H] (hydrogen atom), 3.268

C=Cc1cccc(C(=O)CCN)c1:

- C-C: [CH]=C (vinyl radical) + NCCC(=O)c1c[c]ccc1, 5.027
- C-H: C=Cc1c[c]cc(C(=O)CCN)c1 + [H] (hydrogen atom), 4.892
- C-H: C=Cc1[c]ccc(C(=O)CCN)c1 + [H] (hydrogen atom), 4.869
- C-H: C=Cc1cc[c]c(C(=O)CCN)c1 + [H] (hydrogen atom), 4.866
- C-H: C=Cc1[c]c(C(=O)CCN)ccc1 + [H] (hydrogen atom), 4.852
- C-H: [CH]=Cc1cccc(C(=O)CCN)c1 + [H] (hydrogen atom), 4.827
- C-H: C=[C]c1cccc(C(=O)CCN)c1 + [H] (hydrogen atom), 4.487
- N-H: C=Cc1cccc(C(=O)CC[NH])c1 + [H] (hydrogen atom), 4.395
- C-C: C=Cc1c[c]ccc1 + NCC[C]=O, 4.270
- C-H: C=Cc1cccc(C(=O)[CH]CN)c1 + [H] (hydrogen atom), 4.051
- C-H: C=Cc1cccc(C(=O)C[CH]N)c1 + [H] (hydrogen atom), 4.005
- C-N: [CH2]CC(=O)c1cccc(C=C)c1 + [NH2] (amino radical), 3.770
- C-C: C=Cc1cccc([C]=O)c1 + [CH2]CN, 3.730
- C-C: [CH2]C(=O)c1cccc(C=C)c1 + [CH2]N, 3.400

C=CCOCC=CC(C)C:

- C-H: [CH]=CCOCC=CC(C)C + [H] (hydrogen atom), 4.849
- C-H: C=CCOC[C]=CC(C)C + [H] (hydrogen atom), 4.748
- C-H: C=[C]COCC=CC(C)C + [H] (hydrogen atom), 4.711
- C-H: C=CCOCC=[C]C(C)C + [H] (hydrogen atom), 4.693
- C-H: [CH2]C(C)C=CCOCC=C + [H] (hydrogen atom), 4.431
- C-C: [CH]=CCOCC=C + C[CH]C (isopropyl radical), 4.323
- C-C: [CH2]OCC=C + [CH]=CC(C)C, 4.229
- C-C: [CH]=C (vinyl radical) + [CH2]OCC=CC(C)C, 4.206
- C-H: C=CCOCC=C[C](C)C + [H] (hydrogen atom), 3.588
- C-H: C=CCO[CH]C=CC(C)C + [H] (hydrogen atom), 3.523
- C-H: C=C[CH]OCC=CC(C)C + [H] (hydrogen atom), 3.493
- C-C: C=CCOCC=C[CH]C + [CH3] (methyl radical), 3.233
- C-O: C=CC[O] + [CH2]C=CC(C)C, 3.084
- C-O: [CH2]C=C (allyl radical) + CC(C)C=CC[O], 3.063

CC(=O)Nc1cc(S(C)(=O)=O)[nH]n1:

- C-H: CC(=O)Nc1[c]c(S(C)(=O)=O)[nH]n1 + [H] (hydrogen atom), 5.316
- C-N: CC([NH])=O + CS(=O)(=O)c1c[c]n[nH]1, 5.088
- C-H: [CH2]S(=O)(=O)c1cc(NC(C)=O)n[nH]1 + [H] (hydrogen atom), 4.517
- N-H: CC(=O)[N]c1cc(S(C)(=O)=O)[nH]n1 + [H] (hydrogen atom), 4.349
- N-H: CC(=O)NC1=N[N]C(S(C)(=O)=O)=C1 + [H] (hydrogen atom), 4.321
- C-H: [CH2]C(=O)Nc1cc(S(C)(=O)=O)[nH]n1 + [H] (hydrogen atom), 4.252
- C-C: [CH3] (methyl radical) + CS(=O)(=O)c1cc(N[C]=O)n[nH]1, 3.891
- C-S: CC(=O)Nc1c[c][nH]n1 + C[S](=O)=O, 3.783
- C-N: C[C]=O (acetyl radical) + CS(=O)(=O)c1cc([NH])n[nH]1, 3.724
- C-S: CC(=O)Nc1cc([S](=O)=O)[nH]n1 + [CH3] (methyl radical), 3.186

O=C(O)c1ccc(Cc2ccccc2)[nH]1:

- C-H: O=C(O)c1[c]cc(Cc2ccccc2)[nH]1 + [H] (hydrogen atom), 5.207
- C-H: O=C(O)c1c[c]c(Cc2ccccc2)[nH]1 + [H] (hydrogen atom), 5.185
- C-C: O=[C]O + [c]1ccc(Cc2ccccc2)[nH]1, 5.115
- C-H: O=C(O)c1ccc(Cc2cc[c]cc2)[nH]1 + [H] (hydrogen atom), 4.900
- C-H: O=C(O)c1ccc(Cc2[c]cccc2)[nH]1 + [H] (hydrogen atom), 4.900
- C-H: O=C(O)c1ccc(Cc2c[c]ccc2)[nH]1 + [H] (hydrogen atom), 4.885
- O-H: [O]C(=O)c1ccc(Cc2ccccc2)[nH]1 + [H] (hydrogen atom), 4.803
- C-O: O=[C]c1ccc(Cc2ccccc2)[nH]1 + [OH] (hydroxyl radical), 4.749
- C-C: O=C(O)c1cc[c][nH]1 + [CH2]c1ccccc1 (benzyl radical), 4.310
- N-H: O=C(O)C1=CC=C(Cc2ccccc2)[N]1 + [H] (hydrogen atom), 4.196
- C-C: [CH2]c1ccc(C(=O)O)[nH]1 + [c]1ccccc1 (phenyl radical), 3.833
- C-H: O=C(O)c1ccc([CH]c2ccccc2)[nH]1 + [H] (hydrogen atom), 3.495